Calculated geometry (gas phase, Å, at the energy minimum)

C=C(CO/C=C/Cc1ccccc1)OC(C)=O, C14H16O3

Rotational constants (GHz): 0.685, 0.252, 0.221

33
C=C(CO/C=C/Cc1ccccc1)OC(C)=O
H 1.104 -2.071 2.013
C -0.006 1.105 2.537
H -0.574 2.399 -1.948
C 1.405 -0.637 0.460
H -2.921 1.545 4.210
C 0.072 -0.289 2.551
C 2.483 0.014 0.023
H 3.286 0.310 0.686
C 1.245 -0.994 1.908
C -0.922 -0.786 -3.175
H -2.438 -1.941 -4.101
H -0.903 -2.089 3.180
H 2.162 -0.742 2.447
H 0.775 1.673 2.048
H -1.042 -1.576 -5.136
C -2.088 1.034 3.749
H -2.808 -0.928 4.235
H -2.217 -0.313 -4.802
C -2.023 -0.353 3.763
H -1.117 2.843 3.118
O -0.914 -1.353 -2.116
H 2.458 0.006 -3.197
O 2.766 0.407 -1.254
C -1.074 1.763 3.134
C 1.899 -0.056 -2.263
C -1.718 -1.181 -4.380
H 0.589 -0.889 -0.206
H 1.016 2.244 -0.984
C -0.948 -1.008 3.168
O -0.177 0.320 -3.437
C 0.653 0.769 -2.402
C 0.345 1.872 -1.741
H 1.629 -1.101 -2.089

C=C(CO/C=C\Cc1ccccc1)OC(C)=O, C14H16O3

Rotational constants (GHz): 0.711, 0.364, 0.320

33
C=C(CO/C=C\Cc1ccccc1)OC(C)=O
H 2.268 -1.874 -2.293
C -2.452 1.837 -0.097
H -3.314 1.205 -0.305
C 3.113 -1.336 0.946
C 2.335 -1.373 -1.335
H 1.355 1.469 0.210
C 0.932 0.501 -2.287
H -2.505 3.354 2.172
H -2.752 2.882 -0.145
H -0.003 -1.742 0.425
H -0.602 -1.018 -2.875
O -1.447 1.635 -1.081
O -2.913 -0.898 0.863
C -0.743 -1.891 1.212
H -0.216 -1.855 2.163
H -1.245 -2.843 1.086
C -0.452 -0.086 -2.348
H 1.440 0.337 -3.239
H -2.491 -0.027 -1.765
H 0.866 1.576 -2.128
H 3.483 -2.943 -0.431
H -1.628 2.139 3.273
C -2.021 2.399 2.303
O -1.167 0.404 1.441
H 2.587 0.414 2.072
C -1.514 0.444 -1.745
C 1.833 0.508 0.068
C 1.733 -0.124 -1.170
C 2.519 -0.091 1.118
H 3.648 -1.802 1.761
C -1.750 -0.788 1.142
C -1.916 1.563 1.277
C 3.019 -1.977 -0.286

C=C(CO/C=C/Cl)C(=O)O, C6H7ClO3

Rotational constants (GHz): 3.267, 0.392, 0.350

17
C=C(CO/C=C/Cl)C(=O)O
C -0.094 0.106 0.270
O -0.160 -1.251 0.659
O 0.969 1.659 -2.910
H 0.643 -1.873 -1.482
O 0.230 2.538 -0.986
Cl -1.559 -1.060 4.356
C 0.519 1.569 -1.646
C 0.410 0.183 -1.138
H 0.572 0.659 0.938
H -0.647 -2.537 2.138
H 0.991 2.602 -3.116
H -0.995 0.501 2.643
C -0.617 -1.482 1.910
C 0.733 -0.875 -1.882
H 1.089 -0.745 -2.892
H -1.083 0.568 0.340
C -1.000 -0.564 2.799

C=C(CO/C=C\Cl)C(=O)O, C6H7ClO3

Rotational constants (GHz): 3.067, 0.469, 0.432

17
C=C(CO/C=C\Cl)C(=O)O
Cl 2.002 -1.196 -3.128
H -1.247 -2.096 0.557
C -0.279 -0.268 0.919
O 1.437 0.403 -0.649
H 0.450 0.487 -3.831
C 0.950 0.151 -2.940
C 0.776 0.742 0.557
O -2.017 -0.803 2.446
C -0.478 -1.405 0.249
H 0.077 1.588 -1.687
H 0.133 -1.652 -0.607
H 0.332 1.738 0.488
O -0.909 1.124 2.726
H -2.455 -0.448 3.230
H 1.541 0.780 1.330
C -1.080 0.100 2.107
C 0.766 0.755 -1.768

C=C(CO/C=C/F)OC(C)=O, C7H9FO3

Rotational constants (GHz): 1.756, 0.658, 0.551

20
C=C(CO/C=C/F)OC(C)=O
H -1.729 0.859 1.944
H -2.538 0.732 0.268
H 0.571 0.083 -1.422
F -1.790 -2.928 -1.823
O -1.339 0.640 -1.976
C 1.485 -0.062 1.206
H 3.228 1.091 1.602
H -2.549 -0.736 -2.857
C 2.678 0.266 2.048
O 1.230 -1.134 0.727
H 0.211 1.816 -1.478
H 3.311 -0.610 2.130
C -1.647 0.813 0.869
C -0.183 0.840 -1.193
H 2.348 0.584 3.035
C -1.750 -0.651 -2.137
C -1.268 -1.722 -1.514
C -0.464 0.850 0.281
H -0.499 -1.761 -0.758
O 0.694 1.031 1.050

C=C(CO/C=C/F)OC(F)(F)F, C6H6F4O2

Rotational constants (GHz): 2.550, 0.324, 0.303

18
C=C(CO/C=C/F)OC(F)(F)F
F 1.640 0.190 3.242
H 2.576 0.914 1.049
C -2.470 0.023 -2.233
F 2.634 -1.343 2.114
H -2.724 -0.708 -1.485
H -1.244 1.490 -3.101
O -0.359 0.809 -1.405
H 1.724 1.492 -0.497
F 1.021 -1.859 3.437
C 1.452 -0.951 2.583
H -0.558 -1.114 -0.684
C 0.708 0.051 0.563
C 1.738 0.861 0.375
C -1.384 0.791 -2.292
F -3.394 0.137 -3.206
O 0.521 -0.840 1.613
C -0.487 -0.082 -0.324
H -1.393 0.139 0.251